## Conformers (calculated, isolated molecules, atoms numbered as in the SMILES, hydrogens last, ±0.4 kJ/mol)

### C1C[C@H]2[C@@H]3SCC[C@H]3S[C@H]2C1

| conformer | shape | energy above the lowest (kJ/mol) |
| --- | --- | --- |
| 1 | differs in other angles | 0.0 |
| 2 | differs in other angles | 3.6 |

### C1C[C@H]2[C@@H]3SCC[C@@H]3S[C@H]2C1

| conformer | shape | energy above the lowest (kJ/mol) |
| --- | --- | --- |
| 1 | differs in other angles | 0.0 |
| 2 | differs in other angles | 2.0 |
| 3 | differs in other angles | 6.9 |
| 4 | differs in other angles | 10.4 |

### C1C[C@H]2[C@H]3CCOC[C@@H]3S[C@H]2C1

| conformer | shape | energy above the lowest (kJ/mol) |
| --- | --- | --- |
| 1 | C3 on C4 equatorial; S10 on C9 equatorial | 0.0 |
| 2 | differs in other angles | 24.8 |

### C1C[C@H]2[C@@H]3CCOC[C@H]3S[C@@H]2C1

| conformer | shape | energy above the lowest (kJ/mol) |
| --- | --- | --- |
| 1 | C3 on C4 equatorial; S10 on C9 equatorial | 0.0 |
| 2 | differs in other angles | 20.5 |